Calculated geometry (gas phase, Å, at the energy minimum)

20
C6H10FNO2
H -0.719 1.138 0.829
H 3.536 0.320 1.670
H -3.056 -0.188 -3.056
C 1.613 0.695 2.212
O -0.241 -1.654 -0.864
H -1.705 -1.345 -2.903
O 1.611 -1.224 0.832
C -2.105 -0.207 -1.122
H -2.372 0.814 -0.854
C -2.073 -0.361 -2.622
C -0.789 -0.608 -0.490
N 2.962 1.128 1.871
H 1.089 -1.663 0.111
C 0.944 -0.124 1.148
F -1.207 0.585 -3.156
C -0.224 0.224 0.540
H -2.872 -0.873 -0.719
H 0.999 1.566 2.430
H 1.667 0.091 3.119
H 2.942 1.686 1.027

Structure: NC/C(O)=C/C(=O)CCF

45
C18H26O
H -0.095 2.371 2.247
C 1.132 -3.203 2.685
H 1.730 -1.495 -0.173
C -2.875 -1.573 3.290
C 1.829 -2.701 1.592
H -1.798 -0.318 0.227
H 0.124 -0.187 -3.325
H 1.627 -3.834 3.409
C -0.118 0.543 -0.729
C -2.316 -1.816 2.101
H 1.970 2.387 -0.763
C -0.556 1.725 1.499
C -1.086 1.374 -1.583
H -1.928 1.671 -0.954
H -2.279 -1.524 4.191
C 1.178 -1.900 0.661
H 1.256 0.804 0.865
C -0.873 -0.692 -0.208
H -1.429 2.249 1.111
C 0.147 3.479 -1.032
H 2.877 -2.932 1.461
C -0.880 -2.092 1.903
C -0.174 -1.575 0.800
H -3.938 -1.406 3.383
H 2.563 0.195 -3.631
H 0.468 -1.617 -2.342
H 0.663 4.348 -1.443
H -0.678 3.864 -0.426
H 2.915 -1.213 -2.627
H -1.507 0.751 -2.375
H 2.107 -1.423 -4.186
C 1.106 2.671 -0.163
H -2.950 -1.825 1.223
C -0.417 2.616 -2.156
H 1.473 3.283 0.665
C -0.214 -2.902 2.829
C 0.847 -0.632 -2.636
C 0.464 1.401 0.409
O 1.039 0.189 -1.502
C 2.191 -0.777 -3.313
H 0.395 2.317 -2.823
H -1.180 -1.291 -1.071
H -1.134 3.182 -2.752
H -0.902 0.827 2.009
H -0.775 -3.317 3.655

Structure: C=Cc1ccccc1C[C@@]1(OCC)CCCC[C@H]1C

20
C7H12S
H 1.015 0.804 1.782
H -0.933 -0.196 2.608
C 1.663 0.849 -0.942
H -0.729 1.359 -0.010
C -1.429 -0.606 0.509
C -0.821 0.359 -1.891
S 0.748 1.079 -2.520
C 0.872 -0.196 1.368
H 1.758 1.808 -0.434
H -0.946 -0.647 -2.290
H -2.425 -0.239 0.753
C 0.798 -0.107 -0.150
H 1.686 -0.821 1.728
H -1.647 0.983 -2.224
H -1.546 -1.571 0.012
C -0.638 0.334 -0.389
C -0.525 -0.751 1.765
H -0.461 -1.793 2.075
H 0.905 -1.111 -0.579
H 2.654 0.464 -1.170

Structure: C1C[C@@H]2CSC[C@H]2C1

27
C8H17NO
C -0.590 1.512 1.802
H -0.830 -0.727 -2.309
H 0.879 -0.442 -2.658
C -0.886 1.209 -0.454
C 0.658 0.757 1.362
C 0.437 0.496 -0.154
H -2.264 3.604 0.575
C -0.515 -1.853 0.165
H -1.545 -1.557 -0.030
H 1.973 -2.552 -0.681
H 2.156 -1.489 0.713
O -2.320 2.655 0.705
H 1.228 1.006 -0.708
H 0.788 -0.160 1.933
H -1.743 0.533 -0.351
N -0.953 2.235 0.585
C 0.486 -0.980 -0.592
H -0.428 2.206 2.623
H -1.397 0.821 2.075
H 1.546 1.367 1.514
H -0.351 -1.821 1.242
H -0.406 -2.891 -0.153
H 0.281 -2.089 -2.442
H -0.921 1.667 -1.439
C 0.184 -1.062 -2.088
H 2.636 -0.929 -0.891
C 1.896 -1.517 -0.346

Structure: CC(C)(C)[C@@H]1CCN(O)C1

20
C10H8OS
C -1.988 0.654 -0.927
H 1.031 -1.934 -1.408
C -1.147 -0.365 1.512
C 2.333 -0.278 -1.035
H -2.919 0.509 2.319
C -0.795 -0.066 -0.860
H -2.306 1.050 -1.882
C 2.811 1.544 0.797
C 1.584 -1.515 -0.567
C -0.380 -0.574 0.366
C -2.757 0.867 0.205
H -0.212 -0.208 -1.757
C -2.329 0.352 1.428
C 2.604 0.709 -0.051
H -3.679 1.427 0.142
S 2.851 -0.142 -2.572
H 2.328 -2.244 -0.246
H 3.002 2.287 1.531
H -0.798 -0.772 2.450
O 0.765 -1.299 0.555

Structure: C#CC(=S)COc1ccccc1

25
C7H12N4OS
C -0.290 2.027 0.691
S 0.965 -0.980 0.992
H -0.686 -2.440 1.957
C 0.185 -1.797 -1.542
H -1.015 0.866 -1.424
N -1.936 2.404 1.892
H -1.203 -0.993 -0.013
N -1.550 1.648 0.863
H 0.455 -2.796 -1.208
C 0.361 -2.534 1.673
H -2.862 2.343 2.268
C 0.921 0.263 -2.264
H 0.951 -2.739 2.562
H 2.113 -1.250 -1.638
C -0.038 0.523 -1.084
N 1.298 -1.153 -2.233
C -0.194 -0.848 -0.396
H 0.411 0.476 -3.203
H 0.962 3.535 1.793
H -0.657 -1.885 -2.235
H 1.794 0.908 -2.195
C 0.040 3.010 1.637
O 0.526 1.540 -0.255
N -1.035 3.228 2.389
H 0.482 -3.358 0.974

Structure: CS[C@@H]1CNC[C@@H]1Oc1cn[nH]n1